## Conformers, computed (isolated molecules, atoms numbered as in the SMILES, hydrogens last, machine-learned potential, ±0.1 kcal/mol)

### CP(C)[C@H]1CCC[C@H]1C(=O)C[Si](C)(C)C

conformer: shape | relative energy (kcal/mol)
1: C1-P2-C4-C5 67°; C7-C8-C9-O10 30°; C8-C9-C11-Si12 93°; C9-C11-Si12-C13 66° | 0.00
2: C1-P2-C4-C5 64°; C7-C8-C9-O10 19°; C8-C9-C11-Si12 -147°; C9-C11-Si12-C13 157° | 1.13
3: C1-P2-C4-C5 60°; C7-C8-C9-O10 11°; C8-C9-C11-Si12 100°; C9-C11-Si12-C13 -172° | 1.60
4: C1-P2-C4-C5 67°; C7-C8-C9-O10 31°; C8-C9-C11-Si12 160°; C9-C11-Si12-C13 -171° | 1.64
5: C1-P2-C4-C5 71°; C7-C8-C9-O10 -127°; C8-C9-C11-Si12 166°; C9-C11-Si12-C13 -172° | 2.11

### N[C@H]1CC(=O)N1

conformer: shape; relative energy (kcal/mol)
1: H7-N1-C2-C3 -55°; 0.00
2: H7-N1-C2-C3 83°; 0.74
3: H7-N1-C2-C3 180°; 2.73

### C=C[C@H](Cl)OC=N

conformer: shape | relative energy (kcal/mol)
1: C1-C2-C3-Cl4 -114°; C2-C3-O5-C6 -158°; C3-O5-C6-N7 3° | 0.00
2: C1-C2-C3-Cl4 -6°; C2-C3-O5-C6 -154°; C3-O5-C6-N7 3° | 0.83
3: C1-C2-C3-Cl4 -123°; C2-C3-O5-C6 -95°; C3-O5-C6-N7 1° | 1.16
4: C1-C2-C3-Cl4 -3°; C2-C3-O5-C6 -87°; C3-O5-C6-N7 4° | 1.94
5: C1-C2-C3-Cl4 -114°; C2-C3-O5-C6 -167°; C3-O5-C6-N7 -178° | 2.66

### N#CNC(=S)Nc1ccc([N+](=O)[O-])cc1

1: C2-N3-C4-S5 178°; N3-C4-N6-C7 178°; C4-N6-C7-C8 -153°; C9-C10-N11-O12 -180° | 0.00
2: C2-N3-C4-S5 180°; N3-C4-N6-C7 -179°; C4-N6-C7-C8 5°; C9-C10-N11-O12 -1° | 0.02
3: C2-N3-C4-S5 149°; N3-C4-N6-C7 -27°; C4-N6-C7-C8 -35°; C9-C10-N11-O12 -178° | 3.14
4: C2-N3-C4-S5 0°; N3-C4-N6-C7 -10°; C4-N6-C7-C8 139°; C9-C10-N11-O12 1° | 4.03
5: C2-N3-C4-S5 1°; N3-C4-N6-C7 -178°; C4-N6-C7-C8 -142°; C9-C10-N11-O12 179° | 5.47

### C=CC1=CC1

conformer: shape; relative energy (kcal/mol)
1: C1-C2-C3-C4 179°; 0.00
2: C1-C2-C3-C4 1°; 2.35

### COC(=O)c1ccc([Si](C)(C)C)cc1Br

conformer: shape | relative energy (kcal/mol)
1: C1-O2-C3-O4 4°; O2-C3-C5-C6 -139°; C7-C8-Si9-C10 5° | 0.00
2: C1-O2-C3-O4 -177°; O2-C3-C5-C6 -101°; C7-C8-Si9-C10 -115° | 6.23